# Calculated bond strengths (isolated molecules, 298.15 K, ±0.5 kcal/mol)

## COC(=O)c1ncon1

bond	radicals formed	bond dissociation enthalpy (kcal/mol)
C-H	COC(=O)c1n[c]on1 + [H]	119.8
C-C	CO[C]=O + [c]1ncon1	107.2
C-O	C[O] + O=[C]c1ncon1	100.9
C-H	[CH2]OC(=O)c1ncon1 + [H]	99.7
C-O	[CH3] + [O]C(=O)c1ncon1	89.9

## NCc1cc(C(F)(F)F)no1

bond	radicals formed	bond dissociation enthalpy (kcal/mol)
C-H	NCc1[c]c(C(F)(F)F)no1 + [H]	122.6
C-F	NCc1cc([C](F)F)no1 + [F]	120.4
C-C	NCc1c[c]no1 + F[C](F)F	110.4
C-C	[CH2]N + FC(F)(F)c1c[c]on1	105.7
N-H	[NH]Cc1cc(C(F)(F)F)no1 + [H]	100.7
C-H	N[CH]c1cc(C(F)(F)F)no1 + [H]	80.5
C-N	[NH2] + [CH2]c1cc(C(F)(F)F)no1	73.4

## OCc1cccc(OCBr)c1

bond	radicals formed	bond dissociation enthalpy (kcal/mol)
C-H	OCc1[c]ccc(OCBr)c1 + [H]	113.8
C-H	OCc1[c]c(OCBr)ccc1 + [H]	113.4
C-H	OCc1cc[c]c(OCBr)c1 + [H]	113.3
C-H	OCc1c[c]cc(OCBr)c1 + [H]	112.9
O-H	[O]Cc1cccc(OCBr)c1 + [H]	105.1
C-O	OCc1c[c]ccc1 + [O]CBr	100.3
C-C	[CH2]O + BrCOc1c[c]ccc1	99.4
C-H	OCc1cccc(O[CH]Br)c1 + [H]	97.5
C-H	O[CH]c1cccc(OCBr)c1 + [H]	83.0
C-O	[OH] + [CH2]c1cccc(OCBr)c1	81.4
C-Br	[CH2]Oc1cccc(CO)c1 + [Br]	68.4
C-O	[O]c1cccc(CO)c1 + [CH2]Br	66.3

## C#CCC1CCC(c2ccc(F)cc2)C1=O

bond	radicals formed	bond dissociation enthalpy (kcal/mol)
C-H	[C]#CCC1CCC(c2ccc(F)cc2)C1=O + [H]	133.1
C-F	C#CCC1CCC(c2cc[c]cc2)C1=O + [F]	126.7
C-C	[C]#C + [CH2]C1CCC(c2ccc(F)cc2)C1=O	125.5
C-H	C#CCC1CCC(c2c[c]c(F)cc2)C1=O + [H]	115.0
C-H	C#CCC1CCC(c2[c]cc(F)cc2)C1=O + [H]	111.9
C-H	C#CCC1[CH]CC(c2ccc(F)cc2)C1=O + [H]	98.4
C-H	C#CCC1C[CH]C(c2ccc(F)cc2)C1=O + [H]	98.4
C-C	C#CCC1CC[CH]C1=O + Fc1cc[c]cc1	94.0
C-H	C#C[CH]C1CCC(c2ccc(F)cc2)C1=O + [H]	89.4
C-H	C#CC[C]1CCC(c2ccc(F)cc2)C1=O + [H]	88.7
C-H	C#CCC1CC[C](c2ccc(F)cc2)C1=O + [H]	78.8
C-C	C#C[CH2] + O=C1[CH]CCC1c1ccc(F)cc1	70.6

## N#CCCC(=O)S

bond	radicals formed	bond dissociation enthalpy (kcal/mol)
C-C	[C]#N + [CH2]CC(=O)S	120.1
C-H	N#CC[CH]C(=O)S + [H]	94.7
C-H	N#C[CH]CC(=O)S + [H]	93.6
S-H	N#CCCC(=O)[S] + [H]	89.1
C-C	[CH2]CC#N + O=[C]S	81.6
C-C	[CH2]C#N + [CH2]C(=O)S	77.7
C-S	N#CCC[C]=O + [SH]	74.8

## CC(O)(O)CC1CC1

bond	radicals formed	bond dissociation enthalpy (kcal/mol)
C-H	CC(O)(O)CC1[CH]C1 + [H]	108.8
O-H	CC([O])(O)CC1CC1 + [H]	107.4
C-H	CC(O)(O)C[C]1CC1 + [H]	107.1
C-H	[CH2]C(O)(O)CC1CC1 + [H]	103.3
C-C	[CH2]C(C)(O)O + [CH]1CC1	100.8
C-O	C[C](O)CC1CC1 + [OH]	100.1
C-H	CC(O)(O)[CH]C1CC1 + [H]	99.1
C-C	[CH3] + O[C](O)CC1CC1	90.9
C-C	C[C](O)O + [CH2]C1CC1	86.7

## CC(=S)CCl

bond	radicals formed	bond dissociation enthalpy (kcal/mol)
C-C	[CH3] + S=[C]CCl	86.6
C-H	[CH2]C(=S)CCl + [H]	83.0
C-C	C[C]=S + [CH2]Cl	80.9
C-H	CC(=S)[CH]Cl + [H]	78.7
C-Cl	[CH2]C(C)=S + [Cl]	64.8